# Enthalpies of isomers, calculated (gas phase, 298.15 K)

## C16H16 (±1.1 kJ/mol)

isomer	enthalpy above the lowest of these (kJ/mol)
C(=C/Cc1ccccc1)/Cc1ccccc1	5.6
C(=C\Cc1ccccc1)/Cc1ccccc1	0.0

## C8H14N4 (±2 kJ/mol)

isomer	enthalpy above the lowest of these (kJ/mol)
Cc1cnnc(C(C)C)c1NN	201.5
CN(c1cncnn1)C(C)(C)C	174.9
C=C(Cc1nnn[nH]1)C(C)(C)C	174.3
Cc1cncc(N(C)CNN)c1	170.9
NNc1cc2c([nH]1)CCCCN2	160.8
CN(C)c1cnc(N(C)C)nc1	99.2
CN(C)c1ccnc(N(C)C)n1	43.7
CC(C)(C)c1ncnc(CN)n1	0.0

## C5H6BrClO (±0.8 kJ/mol)

isomer	enthalpy above the lowest of these (kJ/mol)
O=C1[C@@H](Br)CC[C@H]1Cl	3.8
O=C1[C@H](Cl)CC[C@H]1Br	0.0

## C5H11N (±1.2 kJ/mol)

isomer	enthalpy above the lowest of these (kJ/mol)
C=CCN(C)C	73.2
C/C=C/N(C)C	49.1
CC/C=C/CN	23.6
C/C=C/CCN	18.8
CCC/C=C\N	4.7
CC(C)/C=C/N	0.0